# Geometry (computed, isolated molecules, Å, at the energy minimum)

## CO[C@@]1(OCCBr)CC[C@H](S)[C@@]1(/C=N\c1cnc[nH]1)N(N)C(N)=O, C13H21BrN6O3S

Rotational constants (GHz): 0.289, 0.136, 0.115

45
C13H21BrN6O3S
C -2.0088 1.5877 2.3614
O -0.7103 1.1550 1.9852
C -0.4997 1.0348 0.5936
O -1.3687 0.0399 0.1217
C -2.1055 0.2710 -1.0725
C -2.9442 -0.9697 -1.2616
Br -3.8436 -0.8617 -2.9761
C -0.5787 2.4141 -0.0481
C 0.6328 3.1204 0.5711
C 1.6455 2.0033 0.9461
S 3.2742 2.5482 0.3552
C 1.0163 0.6715 0.4100
C 1.2991 0.5512 -1.0924
N 1.0139 -0.3299 -1.9676
C 0.4342 -1.5742 -1.8093
C 0.3973 -2.6194 -0.9090
N -0.2942 -3.6855 -1.4320
C -0.6714 -3.3053 -2.6326
N -0.2428 -2.0532 -2.9134
N 1.4016 -0.5217 1.1667
N 0.5064 -1.2655 1.9593
C 2.6491 -1.0657 0.9611
N 2.9368 -2.1677 1.6992
O 3.4439 -0.5597 0.1779
H -2.0938 1.3991 3.4273
H -2.1449 2.6553 2.1826
H -2.7774 1.0233 1.8340
H -1.4397 0.4074 -1.9252
H -2.7427 1.1528 -0.9764
H -3.7180 -1.0575 -0.5064
H -2.3301 -1.8643 -1.2773
H -0.4788 2.3352 -1.1291
H -1.5208 2.9148 0.1616
H 0.3449 3.6688 1.4654
H 1.0693 3.8313 -0.1280
H 1.6928 1.8926 2.0253
H 3.8992 1.3694 0.4695
H 1.7968 1.4305 -1.4912
H 0.8652 -2.6926 0.0530
H -1.2588 -3.8867 -3.3217
H -0.3727 -1.5339 -3.7638
H 0.1653 -0.6604 2.6931
H -0.2945 -1.5123 1.3862
H 2.1957 -2.6212 2.2002
H 3.7597 -2.6695 1.4274

## CO[C@@]1(OCCN)CCCc2nocc21, C10H16N2O3

Rotational constants (GHz): 0.902, 0.440, 0.405

31
C10H16N2O3
C -0.8759 -2.5494 0.4348
O -0.0474 -1.5751 1.0546
C -0.2146 -0.2630 0.5788
O 0.0111 -0.1914 -0.8176
C 1.2907 -0.6269 -1.2597
C 1.2414 -0.6685 -2.7663
N 0.2233 -1.6215 -3.1995
C -1.6276 0.2871 0.7722
C -1.6803 1.7986 0.5464
C -0.8828 2.5577 1.6083
C 0.4501 1.9090 1.7851
N 1.4577 2.4549 2.4142
O 2.4641 1.4834 2.4160
C 2.0118 0.3907 1.7847
C 0.7455 0.5885 1.3493
H -0.5563 -3.5069 0.8340
H -0.7519 -2.5483 -0.6480
H -1.9266 -2.3955 0.6845
H 1.5035 -1.6221 -0.8647
H 2.0638 0.0681 -0.9211
H 2.2126 -1.0067 -3.1284
H 1.0803 0.3478 -3.1422
H -0.6872 -1.2717 -2.9307
H 0.2219 -1.6992 -4.2072
H -2.2915 -0.2170 0.0716
H -1.9477 0.0419 1.7875
H -2.7167 2.1344 0.5612
H -1.2819 2.0176 -0.4450
H -1.4126 2.5183 2.5627
H -0.7658 3.6083 1.3487
H 2.6892 -0.4433 1.7356

## COC1(Oc2ccc(SC)c(NO)c2OC(F)(F)F)CCCCC1, C15H20F3NO4S

Rotational constants (GHz): 0.321, 0.164, 0.138

44
C15H20F3NO4S
C -2.3038 2.9039 -0.7710
O -2.5590 1.7629 0.0350
C -2.1546 0.5361 -0.5079
O -0.7343 0.5269 -0.7558
C 0.1478 0.4982 0.2730
C 0.0146 1.2010 1.4662
C 1.0121 1.1052 2.4312
C 2.1423 0.3202 2.2412
S 3.4026 0.2846 3.4851
C 4.6753 1.2550 2.6402
C 2.2746 -0.4175 1.0529
N 3.4109 -1.2311 0.8508
O 3.4198 -2.3177 1.7924
C 1.2906 -0.2866 0.0785
O 1.3752 -1.0562 -1.0846
C 1.9633 -0.4726 -2.1534
F 3.2864 -0.3586 -1.9851
F 1.7466 -1.2466 -3.1999
F 1.5010 0.7426 -2.4106
C -2.7529 0.2601 -1.8810
C -2.4375 -1.1518 -2.3686
C -2.8605 -2.2029 -1.3497
C -2.2145 -1.9316 0.0038
C -2.5592 -0.5307 0.4956
H -2.4746 3.7672 -0.1347
H -1.2725 2.9125 -1.1256
H -2.9815 2.9519 -1.6234
H -0.8578 1.8136 1.6270
H 0.9217 1.6672 3.3500
H 4.9407 0.7773 1.7010
H 5.5393 1.2751 3.3005
H 4.3215 2.2683 2.4720
H 3.3532 -1.7026 -0.0408
H 3.8790 -1.9268 2.5473
H -2.3724 0.9935 -2.5913
H -3.8329 0.4009 -1.7942
H -1.3639 -1.2336 -2.5476
H -2.9372 -1.3219 -3.3228
H -2.5930 -3.1987 -1.7045
H -3.9491 -2.1846 -1.2379
H -1.1300 -2.0355 -0.0836
H -2.5449 -2.6633 0.7413
H -2.0946 -0.3190 1.4574
H -3.6378 -0.4343 0.6320

## CO[C@@]1(Oc2ccccc2)CCC[C@@H]2CCCS[C@@H]21, C16H22O2S

Rotational constants (GHz): 0.528, 0.296, 0.237

41
C16H22O2S
C -0.1137 -3.0061 1.2794
O 0.4226 -1.8592 0.6392
C -0.2978 -0.6642 0.8412
O -1.6444 -0.7859 0.4013
C -1.9467 -0.9472 -0.9317
C -3.1391 -0.3558 -1.3424
C -3.5717 -0.5020 -2.6518
C -2.8137 -1.2295 -3.5654
C -1.6265 -1.8154 -3.1485
C -1.1865 -1.6900 -1.8320
C -0.4073 -0.2972 2.3139
C 0.9694 -0.0639 2.9237
C 1.7385 1.0012 2.1473
C 1.8647 0.6125 0.6752
C 2.7334 1.5858 -0.1479
C 1.9529 2.5685 -1.0195
C 0.7654 3.1542 -0.2786
S -0.5331 1.9114 -0.0231
C 0.4825 0.3939 0.0483
H -1.1889 -3.0801 1.1168
H 0.3792 -3.8627 0.8290
H 0.0928 -3.0004 2.3507
H -3.7037 0.2197 -0.6230
H -4.4966 -0.0367 -2.9618
H -3.1459 -1.3375 -4.5877
H -1.0311 -2.3864 -3.8473
H -0.2701 -2.1589 -1.5127
H -0.9518 -1.0853 2.8330
H -1.0087 0.6081 2.3811
H 0.8601 0.2310 3.9679
H 1.5394 -0.9966 2.9104
H 2.7384 1.1249 2.5675
H 1.2263 1.9621 2.2407
H 2.3490 -0.3665 0.6513
H 3.3625 2.1504 0.5448
H 3.4111 1.0166 -0.7858
H 2.6188 3.3728 -1.3380
H 1.5928 2.0763 -1.9250
H 0.2905 3.9486 -0.8515
H 1.0812 3.5699 0.6797
H 0.6058 0.0197 -0.9685

## CO[C@@]1(Oc2ccccc2)CCC[C@@H]2CCCS[C@H]21, C16H22O2S

Rotational constants (GHz): 0.497, 0.282, 0.237

41
C16H22O2S
C 3.0434 -1.6923 -0.0536
O 2.0932 -0.8480 -0.6827
C 0.9273 -0.5995 0.0360
O 0.2892 -1.8811 0.1734
C -0.8456 -1.9787 0.9462
C -2.0970 -1.7335 0.3879
C -3.2387 -1.8983 1.1656
C -3.1374 -2.3156 2.4884
C -1.8847 -2.5797 3.0325
C -0.7382 -2.4139 2.2641
C 1.2008 0.0228 1.4017
C 1.9260 1.3531 1.2506
C 1.0977 2.3065 0.4020
C 0.7688 1.7243 -0.9720
C -0.1116 2.7035 -1.7462
C -0.4852 2.2410 -3.1477
C -1.2432 0.9245 -3.1185
S -0.2531 -0.4191 -2.4291
C 0.0921 0.3565 -0.8229
H 3.5710 -1.1729 0.7493
H 2.5716 -2.5921 0.3368
H 3.7565 -1.9645 -0.8255
H -2.1561 -1.4447 -0.6526
H -4.2106 -1.7109 0.7309
H -4.0276 -2.4469 3.0867
H -1.7986 -2.9194 4.0551
H 0.2408 -2.6264 2.6697
H 1.7710 -0.6820 2.0073
H 0.2467 0.1775 1.9095
H 2.8966 1.1906 0.7769
H 2.1127 1.7841 2.2349
H 0.1601 2.5297 0.9235
H 1.6190 3.2570 0.2708
H 1.6995 1.5652 -1.5238
H 0.4038 3.6651 -1.8009
H -1.0287 2.8743 -1.1702
H -1.1036 3.0025 -3.6292
H 0.4160 2.1182 -3.7516
H -1.5114 0.5980 -4.1226
H -2.1674 1.0280 -2.5437
H -0.8651 0.4967 -0.3069

## CO[C@@]1(Oc2ccccc2)CCC[C@H]2CCCS[C@@H]21, C16H22O2S

Rotational constants (GHz): 0.452, 0.356, 0.283

41
C16H22O2S
C 1.5254 2.5403 2.0769
O 0.9649 2.1970 0.8197
C -0.0634 1.2496 0.8539
O 0.3555 0.0166 1.4354
C 1.3141 -0.7952 0.8780
C 2.5320 -0.3410 0.3779
C 3.4519 -1.2667 -0.1024
C 3.1814 -2.6307 -0.0713
C 1.9731 -3.0753 0.4533
C 1.0402 -2.1602 0.9251
C -1.2247 1.6719 1.7561
C -2.4042 0.7088 1.6585
C -2.8569 0.5000 0.2182
C -1.6976 0.0747 -0.6795
C -2.1262 -0.1168 -2.1299
C -1.0872 -0.8952 -2.9480
C 0.3417 -0.6815 -2.4461
S 0.6428 1.0170 -1.9157
C -0.5983 1.1385 -0.5829
H 1.7733 1.6492 2.6547
H 0.8542 3.1746 2.6567
H 2.4343 3.0939 1.8599
H 2.7380 0.7153 0.3354
H 4.3908 -0.9125 -0.5045
H 3.9078 -3.3387 -0.4436
H 1.7521 -4.1327 0.4923
H 0.0946 -2.4846 1.3371
H -0.8700 1.7166 2.7852
H -1.5220 2.6793 1.4567
H -3.2295 1.0859 2.2639
H -2.1069 -0.2510 2.0831
H -3.2838 1.4272 -0.1790
H -3.6452 -0.2546 0.1793
H -1.3014 -0.8725 -0.2991
H -3.0852 -0.6369 -2.1624
H -2.2861 0.8692 -2.5727
H -1.1566 -0.6013 -3.9954
H -1.3060 -1.9647 -2.8986
H 1.0688 -0.8673 -3.2353
H 0.5831 -1.3544 -1.6235
H -1.0690 2.1081 -0.7676